Electron affinities of radicals (calculated, gas phase, 298.15 K, from a machine-learned potential, ±1.9 kJ/mol):

radical: anion; electron affinity (kJ/mol)
- [O]CC(Cl)Br: [O-]CC(Cl)Br; 256
- C=CC[CH]C(=O)OC=C: C=CC[CH-]C(=O)OC=C; 203
- N#C[CH]C=CCCN: N#C[CH-]C=CCCN; 165
- N#CCC=CCC[NH]: N#CCC=CCC[NH-]; 131